Calculated isomers (isolated molecules, 298.15 K):

C15H20N4 (±0.3 kcal/mol)

isomer,relative enthalpy (kcal/mol)
C(#C[C@@]12CCCC[C@@]13CCCCC[C@H]32)c1nnn[nH]1,0.0
C(#C[C@@]12CCCC[C@@]13CCCCC[C@@H]32)c1nnn[nH]1,13.4
C(#C[C@@]12CCCC[C@]13CCCCC[C@H]32)c1nnn[nH]1,42.8
C(#C[C@@]12CCCC[C@]13CCCCC[C@@H]32)c1nnn[nH]1,32.4

C11H10N2O2 (±0.7 kcal/mol)

isomer,relative enthalpy (kcal/mol)
N#CCC(=O)/C=C/[C@@H](O)c1ccncc1,26.0
N#CCCC(O)(O)c1ccc(C#N)cc1,0.0
N#CC(=O)/C=C/[C@@H](O)c1ccc(N)cc1,22.5
C/C(=C/CC#N)c1ccc([N+](=O)[O-])cc1,72.1
N#C[C@@H](O)/C=C\C(=O)c1ccc(N)cc1,17.6
CO[C@@](O)(C#N)Cc1ccc(C#N)cc1,17.3

C7H11NO (±0.19 kcal/mol)

isomer,relative enthalpy (kcal/mol)
C#C/C=C\N(C)CCO,1.6
C#C/C=C/N(C)CCO,0.0

C11H11NO2S (±0.7 kcal/mol)

isomer,relative enthalpy (kcal/mol)
N#Cc1ccc(COC(=S)CCO)cc1,23.2
C=CS[C@@H](C=C)c1ccc([N+](=O)[O-])cc1,95.6
CC#CCSCc1ccc([N+](=O)[O-])cc1,102.1
CSCOC(=O)Cc1ccc(C#N)cc1,5.7
C#CCNS(=O)(=O)c1cccc(C=C)c1,67.0
CSc1ccc2c(OC(C)=O)c[nH]c2c1,0.0

C5H7ClO (±0.3 kcal/mol)

isomer,relative enthalpy (kcal/mol)
OC/C=C/C=C\Cl,15.7
CC#C[C@@H](Cl)CO,27.4
ClC[C@@H]1C=COC1,7.0
O[C@@H]1CCC=C1Cl,0.0
C/C=C/[C@@H](Cl)C=O,7.3

C7H7NO (±0.4 kcal/mol)

isomer,relative enthalpy (kcal/mol)
N#CCC(=C=O)C1CC1,5.8
C=CCC(=C=O)CC#N,0.0
C#CC#CCNC(C)=O,25.7